# Geometry (calculated, isolated molecules, Å, at the energy minimum)

47
C16H27NOS2
C 2.402 1.034 -1.032
H -1.941 -1.996 -0.864
H 3.245 1.765 -2.932
H 1.757 -0.363 1.349
C 3.234 0.860 -2.330
C 0.289 2.584 -1.165
H 0.979 0.176 3.543
S 1.937 2.659 -0.389
H -1.616 -0.054 0.201
H -0.869 0.621 5.136
H -2.466 1.541 1.766
C -1.026 0.732 4.064
C -0.042 -0.120 3.282
H -0.916 1.790 3.817
H -2.962 -2.005 1.431
H -0.154 -1.167 3.567
H -1.408 2.088 -3.378
C 0.816 -1.347 -0.153
H -0.791 0.470 -3.720
H -0.027 1.052 1.495
C 0.412 1.602 -2.325
H 2.806 0.412 -0.237
C -2.644 0.478 1.953
N 0.879 -0.834 1.192
H 0.013 3.582 -1.498
H 1.879 -0.156 -3.854
C -0.187 -0.003 1.763
C -1.583 -0.367 1.248
H 1.848 -1.594 -0.418
H 0.446 -3.319 0.486
H -1.589 0.794 -2.184
H 4.252 0.505 -2.194
C -1.890 -1.866 1.276
C -0.926 1.217 -2.936
H -1.394 -2.351 2.119
H -3.631 0.235 1.561
C 1.204 0.408 -1.781
O 0.294 -0.430 -1.120
H -0.448 2.233 -0.440
C -1.487 -2.541 -0.032
C 2.192 -0.180 -2.812
H 2.488 -1.194 -2.547
H 0.203 -3.067 -1.241
H 1.030 2.077 -3.091
H -1.895 -3.553 -0.061
C 0.016 -2.640 -0.253
S -2.729 0.233 3.738
SMILES: C[C@H]1CS[C@@H]2CC[C@]12O[C@@H]1CCC[C@H]2CSCC[C@H]2N1

33
C11H20OS
C 1.254 1.521 1.820
H -0.869 1.286 -2.261
H -2.560 1.809 -0.511
C -2.307 0.780 -0.768
C 0.254 0.738 0.988
C 1.361 -1.102 2.317
H -2.282 -0.840 -3.100
H 1.399 -0.220 -2.440
H 1.191 -2.148 2.570
H -0.225 -0.291 3.528
H -0.711 0.812 1.498
C 0.660 -0.749 0.993
C -0.895 0.691 -1.340
H -0.749 -0.489 -3.896
H -0.231 -1.369 0.894
O 1.215 1.159 3.197
H 1.038 2.588 1.781
H -3.051 0.421 -1.477
H -1.109 -2.130 -3.353
H 1.109 1.355 -0.870
H -0.168 2.396 -0.282
H 1.310 -0.470 4.382
C 0.928 -1.025 -1.872
H 2.261 1.364 1.416
H 1.089 -1.953 -2.420
H -0.989 -1.442 -1.016
H -2.398 0.177 0.137
H 2.441 -0.963 2.220
C 0.863 -0.198 3.427
C 0.123 1.348 -0.400
C -1.219 -1.075 -3.104
C -0.569 -0.758 -1.757
S 1.838 -1.224 -0.302
SMILES: C[C@H]1CS[C@H]2CCOC[C@H]2C[C@@H]1C

33
C14H14N2O2S
H -3.485 -0.494 0.711
H 0.336 4.272 0.993
C 0.958 3.395 0.827
H 3.646 1.697 2.992
C -1.990 -0.576 -0.964
H -3.462 -2.577 -3.239
C 1.441 0.128 1.094
C 2.529 -0.731 1.151
C 0.237 -0.110 0.390
H 0.568 2.861 -0.043
N 2.838 -3.039 0.054
C -3.323 -0.630 -0.349
C 1.768 1.278 1.873
H -3.665 -0.815 -3.278
C -1.899 -1.468 -2.187
C 3.039 1.072 2.361
N 3.490 -0.141 1.925
C -1.233 -2.791 -1.828
H -0.232 -2.636 -1.429
C -0.795 -0.305 -0.209
O 2.264 3.884 0.579
H -1.154 -3.421 -2.712
O -2.920 0.524 -1.084
C 2.701 -2.001 0.551
H 1.250 3.051 2.923
S -4.411 -1.741 -1.199
H -1.326 -0.958 -2.963
C 0.912 2.487 2.053
C -3.343 -1.656 -2.673
H 2.825 3.128 0.392
H -0.123 2.185 2.228
H 4.381 -0.551 2.139
H -1.822 -3.321 -1.079
SMILES: C[C@H]1CS[C@@H]2O[C@]12C#Cc1c(CCO)c[nH]c1C#N

42
C15H21N3O2S
H -0.735 0.218 4.647
H -1.558 2.291 -0.151
H 2.984 0.475 -3.510
H -2.613 -1.376 2.849
H 2.556 1.389 -4.959
C 1.307 1.786 -1.526
C 0.069 0.931 -1.820
N 1.599 0.515 1.923
C 0.460 -0.137 2.322
C -0.115 -2.626 2.695
O -0.384 -0.748 -0.169
N -0.736 0.511 2.589
H 0.515 -3.500 2.854
H -0.689 1.585 -2.261
N 2.534 -0.311 1.768
H 1.142 -0.854 -2.269
H -0.423 1.874 -4.534
H 1.225 -0.690 -4.659
H -1.025 0.296 -5.057
H -0.488 -0.841 -2.895
C -1.137 1.429 0.350
H 2.085 1.168 -1.071
H -2.010 2.059 2.155
C -0.134 0.919 -4.970
O 2.036 -1.613 2.095
H 0.240 1.116 -5.975
C 0.399 -0.221 -2.761
C -2.036 -1.267 3.770
H 1.075 2.592 -0.831
H -2.741 -1.340 4.601
H -1.586 -3.337 4.063
H -2.226 0.869 3.959
H -0.717 -2.809 1.800
C 0.927 0.220 -4.129
C 2.194 1.062 -3.984
H -0.421 -2.252 4.794
C 0.750 -1.458 2.408
C -1.334 1.351 1.686
C -1.432 0.137 3.810
C -0.478 0.427 -0.495
S 1.953 2.571 -3.017
C -1.031 -2.412 3.902
SMILES: C[C@H]1CSC[C@H](C(=O)/C=C\N2CCCCc3onnc32)C1

28
C10H14N2OS
H -2.704 -0.181 -3.203
H 0.756 -1.300 0.037
H -1.117 -1.381 -1.697
H -1.133 0.290 0.118
N -0.322 -0.935 2.364
H 1.421 1.434 3.889
H -0.237 1.419 -0.898
H -2.138 1.366 -2.571
H -0.201 0.116 5.353
C 0.931 -0.247 -0.197
H 2.964 -0.530 -0.884
H -2.999 0.247 -1.515
C -0.395 0.356 -0.683
C -0.712 -0.976 3.611
C 0.033 -0.251 -3.090
H -0.369 -0.757 -3.969
S 1.613 -1.050 -2.742
C 0.619 0.073 2.311
C -0.952 -0.326 -1.930
N -0.069 -0.042 4.371
H -1.443 -1.649 4.023
C -2.277 0.311 -2.329
C 1.334 0.457 1.079
C 0.786 0.637 3.551
H 0.213 0.793 -3.361
O 2.188 1.324 1.111
H 2.191 0.924 -1.498
C 2.022 -0.123 -1.249
SMILES: C[C@H]1CSC[C@@H](C(=O)c2c[nH]cn2)C1

33
C9H18O4S2
H 2.649 0.304 0.397
H 2.013 2.632 -0.235
H 0.705 -2.101 -1.657
C 2.140 -0.485 -1.549
C -0.773 1.717 1.689
H 0.157 -0.615 -2.426
C -3.510 -1.620 0.789
H 1.368 -1.611 -3.225
H -4.252 -1.563 1.580
H -0.247 0.589 -0.463
H 2.834 0.452 -3.378
H -2.396 -0.325 3.236
H 0.329 3.028 -0.601
H 3.006 -1.150 -1.475
H -3.685 -2.492 0.163
H -0.653 -0.434 2.823
C 1.026 -1.249 -2.255
S -1.917 -1.853 1.506
H 3.500 1.163 -1.907
C 0.680 0.963 -0.026
C 2.601 0.731 -2.350
O -0.957 -1.905 0.443
H -0.709 2.072 2.718
O -1.982 -2.908 2.475
O 0.472 1.201 1.379
C -1.665 -0.338 2.426
O -1.815 0.760 1.571
C 1.097 2.261 -0.699
H -1.077 2.523 1.021
C 1.767 -0.091 -0.117
S 1.349 2.031 -2.470
H 1.431 -0.973 0.428
H -3.489 -0.714 0.191
SMILES: C[C@H]1CSC[C@H](OCOCS(C)(=O)=O)C1